Computed bonds broken and formed (isolated molecules, 298.15 K, bond dissociation enthalpies in kcal/mol, machine-learned potential, ±0.6 kcal/mol)

O=Cc1ncc(Cc2ccccc2)cn1 + ClCl (chlorine) → Clc1ncc(Cc2ccccc2)cn1 + O=CCl: ΔH -26.9 kcal/mol
  broken: C-C in O=Cc1ncc(Cc2ccccc2)cn1 91.9, Cl-Cl in ClCl (chlorine) 57.8
  formed: C-Cl in Clc1ncc(Cc2ccccc2)cn1 93.7, C-Cl in O=CCl 82.9